Calculated conformers (gas phase, atoms numbered as in the SMILES, hydrogens last, machine-learned potential, ±0.004 eV)

**OCc1ccncc1-c1ccccc1**

| conformer | shape | relative energy (eV) |
| --- | --- | --- |
| 1 | H15-O1-C2-C3 -67°; O1-C2-C3-C4 -117°; C7-C8-C9-C10 -116° | 0.000 |
| 2 | H15-O1-C2-C3 -180°; O1-C2-C3-C4 0°; C7-C8-C9-C10 90° | 0.026 |

**N#C/C(=C/C=O)C1CC1**

| conformer | shape | relative energy (eV) |
| --- | --- | --- |
| 1 | C3-C4-C5-O6 2°; C2-C3-C7-C8 -34° | 0.000 |
| 2 | C3-C4-C5-O6 -180°; C2-C3-C7-C8 -119° | 0.105 |
| 3 | C3-C4-C5-O6 180°; C2-C3-C7-C8 145° | 0.184 |
| 4 | C3-C4-C5-O6 0°; C2-C3-C7-C8 -144° | 0.218 |

**N#C/C(=C\C=O)C1CC1**

| conformer | shape | relative energy (eV) |
| --- | --- | --- |
| 1 | C3-C4-C5-O6 -180°; C2-C3-C7-C8 93° | 0.000 |
| 2 | C3-C4-C5-O6 6°; C2-C3-C7-C8 -161° | 0.160 |
| 3 | C3-C4-C5-O6 0°; C2-C3-C7-C8 -146° | 0.165 |